# Calculated reaction enthalpies from bond strengths (isolated molecules, 298.15 K, bond dissociation enthalpies in kJ/mol, machine-learned potential, ±2 kJ/mol)

C#CCC=CC=CC(=O)O + N (ammonia) → C#CCN (aminomethylacetylene) + C=CC=CC(=O)O: ΔH 53 kJ/mol
  broken: C-C in C#CCC=CC=CC(=O)O 382, N-H in N (ammonia) 449
  formed: C-N in C#CCN (aminomethylacetylene) 309, C-H in C=CC=CC(=O)O 469

CSCCCCC(C)=O + [H][H] (hydrogen) → C (methane) + CC(=O)CCCCS: ΔH -58 kJ/mol
  broken: C-S in CSCCCCC(C)=O 308, H-H in [H][H] (hydrogen) 435
  formed: C-H in C (methane) 438, S-H in CC(=O)CCCCS 363